# Reaction thermochemistry (computed, isolated molecules, 298.15 K, ±3 kJ/mol)

reaction                                                                       ΔH (kJ/mol)
CSCCOS(C)(=O)=O + methane (C) = CCSC + methyl methanesulfonate (COS(C)(=O)=O)  26